Computed geometry (gas phase, Å, at the energy minimum):

CC(=O)O[C@H](C[S@](C)=O)C(F)(F)F, C6H9F3O3S:

Rotational constants (GHz): 0.804, 0.641, 0.431

22
CC(=O)O[C@H](C[S@](C)=O)C(F)(F)F
C -3.0893 0.3592 0.4876
C -1.8924 -0.5181 0.6225
O -1.5438 -1.1264 1.5962
O -1.1794 -0.5429 -0.5427
C 0.0724 -1.2006 -0.4469
C 1.1085 -0.3391 0.2642
S 0.8836 1.4380 -0.0710
C 2.4224 1.9244 0.7152
O -0.2008 1.8967 0.8319
C 0.4709 -1.5422 -1.8706
F 1.6194 -2.2331 -1.8571
F 0.6637 -0.4614 -2.6253
F -0.4491 -2.2973 -2.4617
H -3.6091 0.1545 -0.4446
H -3.7435 0.2091 1.3385
H -2.7307 1.3873 0.4678
H -0.0400 -2.1458 0.0842
H 2.1171 -0.6300 -0.0270
H 0.9881 -0.4385 1.3428
H 3.2659 1.5651 0.1282
H 2.4458 1.5301 1.7293
H 2.4201 3.0110 0.7382

CC(=O)O[C@H](C[S@@](C)=O)C(F)F, C6H10F2O3S:

Rotational constants (GHz): 0.946, 0.645, 0.443

22
CC(=O)O[C@H](C[S@@](C)=O)C(F)F
C -2.6629 -1.4948 1.3703
C -1.3569 -0.8292 1.0711
O -0.6660 -0.2352 1.8600
O -1.0348 -0.9664 -0.2311
C 0.2181 -0.3943 -0.6122
C 0.0660 1.1044 -0.8398
S 1.6391 1.9950 -0.6974
C 1.7944 1.9332 1.0884
O 2.6816 1.0915 -1.2532
C 0.6514 -1.1199 -1.8689
F 0.7490 -2.4456 -1.6107
F -0.2799 -0.9665 -2.8456
H -2.6116 -2.5429 1.0849
H -2.8836 -1.3986 2.4267
H -3.4491 -1.0309 0.7780
H 0.9587 -0.6021 0.1581
H -0.6160 1.5326 -0.1074
H -0.3153 1.3058 -1.8398
H 2.7642 2.3702 1.3122
H 1.0015 2.5323 1.5326
H 1.7434 0.9097 1.4495
H 1.6088 -0.7483 -2.2257

CC(=O)O[C@H](C[S@@](C)=O)[S@](C)=O, C6H12O4S2:

Rotational constants (GHz): 0.798, 0.605, 0.425

24
CC(=O)O[C@H](C[S@@](C)=O)[S@](C)=O
C 1.4226 1.3332 2.8368
C 1.3194 0.5804 1.5484
O 2.2360 0.2137 0.8628
O 0.0211 0.3340 1.2334
C -0.1672 -0.4307 0.0452
C -1.6058 -0.3002 -0.3900
S -1.7639 0.6444 -1.9246
C -1.1448 2.2156 -1.3130
O -0.7153 0.1086 -2.8311
S 0.2316 -2.2076 0.4068
C 0.8332 -2.5489 -1.2499
O -1.0600 -2.9224 0.5568
H 2.4337 1.7046 2.9564
H 1.1836 0.6558 3.6551
H 0.7049 2.1490 2.8587
H 0.5318 -0.1111 -0.7273
H -2.2128 0.1654 0.3852
H -2.0291 -1.2843 -0.6026
H -1.1567 2.9008 -2.1566
H -0.1251 2.0893 -0.9541
H -1.7990 2.5791 -0.5224
H 0.1159 -2.1940 -1.9892
H 0.9546 -3.6271 -1.3100
H 1.7915 -2.0473 -1.3748

CC(=O)O[C@H](C[S@@](C)=O)[S@@](C)=O, C6H12O4S2:

Rotational constants (GHz): 0.827, 0.588, 0.407

24
CC(=O)O[C@H](C[S@@](C)=O)[S@@](C)=O
C -0.4960 0.5723 -3.2111
C 0.1752 -0.3506 -2.2514
O 0.3384 -1.5294 -2.3803
O 0.5803 0.3409 -1.1353
C 0.9883 -0.4500 -0.0363
C -0.0614 -0.4766 1.0491
S -1.4978 -1.4447 0.5147
C -2.4163 -1.2404 2.0426
O -2.1977 -0.6280 -0.5082
S 2.5856 0.2259 0.5657
C 2.0285 1.8940 0.9266
O 2.8208 -0.4414 1.8695
H 0.0498 1.5084 -3.2908
H -1.4871 0.7809 -2.8096
H -0.5839 0.0897 -4.1775
H 1.2365 -1.4589 -0.3685
H -0.4316 0.5256 1.2686
H 0.3620 -0.9373 1.9441
H -3.3830 -1.7127 1.8877
H -1.8850 -1.7326 2.8551
H -2.5461 -0.1776 2.2380
H 1.3274 1.8630 1.7572
H 2.9147 2.4536 1.2143
H 1.5783 2.3260 0.0359